# Dissociation curves (computed, gas phase, molecules kept rigid in the shapes that they have in contact, zero with the same shapes far apart, ±0.004 eV)

## C/N=C(/[SiH3])CO and dimethyl ether, COC, Si···O

distance (Å)  energy (eV)
2.80          -0.369
3.00          -0.431
3.20          -0.446
3.40          -0.435
3.60          -0.411
3.90          -0.361
4.20          -0.305
4.70          -0.212
5.20          -0.136
6.20          -0.051
7.20          -0.019
9.20          -0.003

## Cl/C=C/CBr and benzonitrile, N#Cc1ccccc1, Br···C

distance (Å)  energy (eV)
3.33          -0.148
3.53          -0.220
3.73          -0.237
3.93          -0.227
4.13          -0.205
4.43          -0.168
4.73          -0.134
5.23          -0.090
5.73          -0.060
6.73          -0.028
7.73          -0.015
9.73          -0.005